Computed reaction thermochemistry (isolated molecules, 298.15 K, from a machine-learned potential, ±4 kJ/mol)

reaction	heat of reaction (kJ/mol)	Gibbs energy of reaction (kJ/mol)
CC(=O)CC(=O)C(O)c1ccc(C)cc1 + O[N+](=O)[O-] (nitric acid) = CC(=O)CC(=O)C(O)c1ccc(C)cc1[N+](=O)[O-] + O (water)	-116.2	-106.4
CC(=O)CC(=O)C(O)c1ccc(C)cc1 + CO (methanol) = COC(C)(O)CC(=O)C(O)c1ccc(C)cc1	-48.5	12.3
CC(=O)CC(=O)C(O)c1ccc(C)cc1 + O (water) = CC(=O)CC(O)(O)C(O)c1ccc(C)cc1	-37.5	14.4
CC(=O)CC(=O)C(O)c1ccc(C)cc1 + C#N (hydrogen cyanide) = Cc1ccc(C(O)C(=O)CC(C)(O)C#N)cc1	-52.8	-1.7
CC(=O)CC(=O)C(O)c1ccc(C)cc1 = CC(=O)CC(=O)C(=O)c1ccc(C)cc1 + [H][H] (hydrogen)	75.4	37.7
CC(=O)CC(=O)C(O)c1ccc(C)cc1 + NO (hydroxylamine) = CC(=O)CC(=NO)C(O)c1ccc(C)cc1 + O (water)	-51.2	-42.7
CC(=O)CC(=O)C(O)c1ccc(C)cc1 + NO (hydroxylamine) = CC(CC(=O)C(O)c1ccc(C)cc1)=NO + O (water)	-46.0	-39.5
CC(=O)CC(=O)C(O)c1ccc(C)cc1 + ClCl (chlorine) = CC(=O)CC(=O)C(O)c1ccc(CCl)cc1 + Cl (hydrogen chloride)	-112.0	-105.4